# Heats of reaction, computed (isolated molecules, 298.15 K, ±3 kJ/mol)

| reaction | type | heat of reaction (kJ/mol) |
| --- | --- | --- |
| ClCC1C=CNC=C1 = C=C1C=CNC=C1 + Cl | loss of hydrogen chloride | 12 |
| ClCC1C=CNC=C1 + C = CC1C=CNC=C1 + CCl | exchange of groups with methane | 23 |
| ClCC1C=CNC=C1 + ClCl = ClC(Cl)C1C=CNC=C1 + Cl | chlorination of a saturated carbon | -118 |
| ClCC1C=CNC=C1 + Cl = ClCC1C=CNC(Cl)C1 | addition of hydrogen chloride to the C=C bond | -55 |
| ClCC1C=CNC=C1 + ClCl = ClCC1(Cl)C=CNC=C1 + Cl | chlorination of a saturated carbon | -148 |
| ClCC1C=CNC=C1 + O = OC1CC(CCl)C=CN1 | addition of water to the C=C bond | -38 |
| ClCC1C=CNC=C1 + BrBr = ClCC1C=CNC(Br)C1Br | addition of bromine to the C=C bond | -108 |
| ClCC1C=CNC=C1 + [H][H] = ClCC1C=CNCC1 | hydrogenation of the C=C bond | -96 |
| C=Cc1cccc(C=CCC)c1 + ClCl = C=Cc1cccc(C=CCC)c1Cl + Cl | chlorination of the aromatic ring | -117 |
| C=Cc1cccc(C=CCC)c1 + C=CC=C = C=Cc1cccc(C2CC=CCC2CC)c1 | Diels-Alder reaction with 1,3-butadiene | -155 |
| C=Cc1cccc(C=CCC)c1 + C = C=Cc1cccc(C=C)c1 + CCC | exchange of groups with methane | 21 |
| C=Cc1cccc(C=CCC)c1 + [H][H] = C=Cc1cccc(CCCC)c1 | hydrogenation of the C=C bond | -109 |
| C=Cc1cccc(C=CCC)c1 + O[N+](=O)[O-] = C=Cc1ccc([N+](=O)[O-])c(C=CCC)c1 + O | nitration of the aromatic ring with nitric acid | -115 |
| C=Cc1cccc(C=CCC)c1 + BrBr = CCC=Cc1cccc(C(Br)CBr)c1 | addition of bromine to the C=C bond | -112 |
| C=Cc1cccc(C=CCC)c1 + O = CCC=Cc1cccc(C(C)O)c1 | addition of water to the C=C bond | -42 |
| C=Cc1cccc(C=CCC)c1 + ClCl = C=Cc1cccc(C=CC(C)Cl)c1 + Cl | chlorination of a saturated carbon | -130 |
| CC(C)c1ncccc1O + ClCl = CC(C)c1ncc(Cl)cc1O + Cl | chlorination of the aromatic ring | -120 |
| CC(C)c1ncccc1O + ClCl = CC(C)c1nccc(Cl)c1O + Cl | chlorination of the aromatic ring | -128 |
| CC(C)c1ncccc1O + O[N+](=O)[O-] = CC(C)c1ncc([N+](=O)[O-])cc1O + O | nitration of the aromatic ring with nitric acid | -120 |
| CC(C)c1ncccc1O + ClCl = CC(CCl)c1ncccc1O + Cl | chlorination of a saturated carbon | -122 |
| CC(C)c1ncccc1O + C = CC + CCc1ncccc1O | exchange of groups with methane | 16 |
| CC(C)c1ncccc1O + C = CCC + Cc1ncccc1O | exchange of groups with methane | 14 |
| CC(C)c1ncccc1O + O[N+](=O)[O-] = CC(C)c1nc([N+](=O)[O-])ccc1O + O | nitration of the aromatic ring with nitric acid | -127 |
| CC(C)c1ncccc1O + ClCl = CC(C)(Cl)c1ncccc1O + Cl | chlorination of a saturated carbon | -139 |
| Fc1ccc(Br)o1 + Cl = Fc1ccc(Cl)o1 + Br | exchange of bromine for chlorine | 3 |
| Fc1ccc(Br)o1 + O[N+](=O)[O-] = O=[N+]([O-])c1cc(F)oc1Br + O | nitration of the aromatic ring with nitric acid | -99 |
| Fc1ccc(Br)o1 + ClCl = Fc1cc(Cl)c(Br)o1 + Cl | chlorination of the aromatic ring | -106 |
| Fc1ccc(Br)o1 + O[N+](=O)[O-] = O=[N+]([O-])c1cc(Br)oc1F + O | nitration of the aromatic ring with nitric acid | -96 |
| Fc1ccc(Br)o1 + ClCl = Fc1oc(Br)cc1Cl + Cl | chlorination of the aromatic ring | -99 |
| CC(=O)CCCCCF + [H][H] = CC(O)CCCCCF | hydrogenation of the C=O bond | -51 |
| CC(=O)CCCCCF + ClCl = CC(=O)CCC(Cl)CCF + Cl | chlorination of a saturated carbon | -136 |
| CC(=O)CCCCCF + ClCl = O=C(CCl)CCCCCF + Cl | chlorination of a saturated carbon | -102 |
| CC(=O)CCCCCF + C = CC=O + CCCCCCF | exchange of groups with methane | 42 |
| CC(=O)CCCCCF + NO = CC(CCCCCF)=NO + O | oxime formation | -42 |
| CC(=O)CCCCCF + CO = COC(C)(O)CCCCCF | addition of methanol to the carbonyl group | -32 |
| CC(=O)CCCCCF + C = CCCCCC(C)=O + CF | exchange of groups with methane | 27 |
| CC(=O)CCCCCF + O = CC(O)(O)CCCCCF | hydration of the carbonyl group | -19 |
| COC(=O)CC(CCO)(OC)OC + C = CCO + COC(=O)CC(C)(OC)OC | exchange of groups with methane | 9 |
| COC(=O)CC(CCO)(OC)OC + C = CCC(=O)OC + COC(CCO)OC | exchange of groups with methane | 15 |
| COC(=O)CC(CCO)(OC)OC + O = CO + COC(CCO)(CC(=O)O)OC | hydrolysis of the C(=O)-O bond | 28 |
| COC(=O)CC(CCO)(OC)OC = COC(=O)CC(CC=O)(OC)OC + [H][H] | loss of hydrogen from the alcohol | 74 |
| COC(=O)CC(CCO)(OC)OC = C=CC(CC(=O)OC)(OC)OC + O | loss of water | 40 |
| COC(=O)CC(CCO)(OC)OC + ClCl = COC(CCO)(CC(=O)OCCl)OC + Cl | chlorination of a saturated carbon | -113 |
| COC(=O)CC(CCO)(OC)OC + ClCl = COC(=O)CC(CCO)(OC)OCCl + Cl | chlorination of a saturated carbon | -119 |
| CC(CN(C)C)C1CCC(C=O)C1 + [H][H] = CC(CN(C)C)C1CCC(CO)C1 | hydrogenation of the C=O bond | -68 |
| CC(CN(C)C)C1CCC(C=O)C1 + OO = CC(CN(C)C)C1CCC(C(=O)O)C1 + O | oxidation of the C(=O)-H group with hydrogen peroxide | -366 |
| CC(CN(C)C)C1CCC(C=O)C1 + C#N = CC(CN(C)C)C1CCC(C(O)C#N)C1 | addition of hydrogen cyanide to the carbonyl group | -56 |
| CC(CN(C)C)C1CCC(C=O)C1 + C = CCC1CCC(C=O)C1 + CCN(C)C | exchange of groups with methane | 18 |
| CC(CN(C)C)C1CCC(C=O)C1 + ClCl = CN(C)CC(CCl)C1CCC(C=O)C1 + Cl | chlorination of a saturated carbon | -124 |
| CC(CN(C)C)C1CCC(C=O)C1 + C = CC1CCC(C=O)C1 + CCCN(C)C | exchange of groups with methane | 18 |
| CC(CN(C)C)C1CCC(C=O)C1 + ClCl = CC(CN(C)C)C1CC(Cl)C(C=O)C1 + Cl | chlorination of a saturated carbon | -128 |
| CC(CN(C)C)C1CCC(C=O)C1 + CN = CN=CC1CCC(C(C)CN(C)C)C1 + O | imine formation with methylamine | -17 |
| C=CC(N)C(=O)OCF + O = C=CC(N)C(=O)O + OCF | hydrolysis of the C(=O)-O bond | 0 |
| C=CC(N)C(=O)OCF + ClCl = C=CC(N)(Cl)C(=O)OCF + Cl | chlorination of a saturated carbon | -131 |
| C=CC(N)C(=O)OCF + BrBr = NC(C(=O)OCF)C(Br)CBr | addition of bromine to the C=C bond | -130 |
| C=CC(N)C(=O)OCF + O = NC(CCO)C(=O)OCF | addition of water to the C=C bond | -45 |
| C=CC(N)C(=O)OCF + C=CC=C = NC(C(=O)OCF)C1CC=CCC1 | Diels-Alder reaction with 1,3-butadiene | -169 |
| C=CC(N)C(=O)OCF + C = C=C + CC(N)C(=O)OCF | exchange of groups with methane | 15 |
| C=CC(N)C(=O)OCF + Br = CC(Br)C(N)C(=O)OCF | addition of hydrogen bromide to the C=C bond | -83 |
| C=CC(N)C(=O)OCF + Br = NC(CCBr)C(=O)OCF | addition of hydrogen bromide to the C=C bond | -74 |